**Bond lengths and angles, computed (isolated molecules, atoms numbered as in the SMILES, hydrogens last)**

O=C=C(CCl)COC(F)(F)F:

bond: length (Å)
- O1=C2: 1.158
- C2=C3: 1.320
- C3-C4: 1.489
- C4-Cl5: 1.801
- C3-C6: 1.486
- C6-O7: 1.447
- O7-C8: 1.339
- C8-F9: 1.319
- C8-F10: 1.338
- C8-F11: 1.339
- C4-H12: 1.086
- C4-H13: 1.085
- C6-H14: 1.090
- C6-H15: 1.088

angle: value (degrees)
- O1-C2-C3: 179.6
- C2-C3-C4: 119.8
- C2-C3-C6: 119.8
- C4-C3-C6: 120.5
- C3-C4-Cl5: 111.5
- C3-C6-O7: 107.6
- C6-O7-C8: 114.6
- O7-C8-F9: 108.5
- O7-C8-F10: 112.5
- O7-C8-F11: 112.4
- F9-C8-F10: 108.3
- F9-C8-F11: 108.5
- F10-C8-F11: 106.5

O=C=C(CCl)OC(F)(F)F:

bond: length (Å)
- O1=C2: 1.157
- C2=C3: 1.327
- C3-C4: 1.475
- C4-Cl5: 1.798
- C3-O6: 1.398
- O6-C7: 1.357
- C7-F8: 1.315
- C7-F9: 1.333
- C7-F10: 1.331
- C4-H11: 1.085
- C4-H12: 1.086

angle: value (degrees)
- O1-C2-C3: 178.1
- C2-C3-C4: 122.3
- C2-C3-O6: 117.4
- C4-C3-O6: 119.7
- C3-C4-Cl5: 112.4
- C3-O6-C7: 114.3
- O6-C7-F8: 107.6
- O6-C7-F9: 112.2
- O6-C7-F10: 112.0
- F8-C7-F9: 108.9
- F8-C7-F10: 108.9
- F9-C7-F10: 107.2

O=C=C(CCl)c1ccc(Cl)cc1:

bond: length (Å)
- O1=C2: 1.159
- C2=C3: 1.325
- C3-C4: 1.489
- C4-Cl5: 1.806
- C3-C6: 1.472
- C6:C7: 1.396
- C7:C8: 1.391
- C8:C9: 1.385
- C9-Cl10: 1.730
- C9:C11: 1.390
- C11:C12: 1.385
- C12:C6: 1.400
- C4-H13: 1.086
- C4-H14: 1.084
- C7-H15: 1.080
- C8-H16: 1.080
- C11-H17: 1.080
- C12-H18: 1.083

angle: value (degrees)
- O1-C2-C3: 179.2
- C2-C3-C4: 116.8
- C2-C3-C6: 120.2
- C4-C3-C6: 123.1
- C3-C4-Cl5: 112.9
- C3-C6-C7: 120.3
- C3-C6-C12: 121.3
- C7-C6-C12: 118.4
- C6-C7-C8: 120.8
- C7-C8-C9: 119.6
- C8-C9-Cl10: 119.8
- C8-C9-C11: 120.7
- Cl10-C9-C11: 119.6
- C9-C11-C12: 119.3

O=C=C(CF)B(O)O:

bond: length (Å)
- O1=C2: 1.155
- C2=C3: 1.321
- C3-C4: 1.494
- C4-F5: 1.403
- C3-B6: 1.549
- B6-O7: 1.363
- B6-O8: 1.360
- C4-H9: 1.089
- C4-H10: 1.087
- O7-H11: 0.960
- O8-H12: 0.959

angle: value (degrees)
- O1-C2-C3: 178.9
- C2-C3-C4: 119.5
- C2-C3-B6: 118.5
- C4-C3-B6: 122.0
- C3-C4-F5: 109.7
- C3-B6-O7: 121.1
- C3-B6-O8: 119.1
- O7-B6-O8: 119.7

O=C=C(CF)OC(F)(F)F:

bond: length (Å)
- O1=C2: 1.156
- C2=C3: 1.327
- C3-C4: 1.476
- C4-F5: 1.389
- C3-O6: 1.400
- O6-C7: 1.356
- C7-F8: 1.315
- C7-F9: 1.332
- C7-F10: 1.332
- C4-H11: 1.088
- C4-H12: 1.089

angle: value (degrees)
- O1-C2-C3: 178.0
- C2-C3-C4: 122.0
- C2-C3-O6: 117.5
- C4-C3-O6: 119.9
- C3-C4-F5: 111.5
- C3-O6-C7: 114.3
- O6-C7-F8: 107.6
- O6-C7-F9: 112.3
- O6-C7-F10: 111.9
- F8-C7-F9: 108.9
- F8-C7-F10: 108.9
- F9-C7-F10: 107.2

O=C=C(CF)c1ccccc1:

bond: length (Å)
- O1=C2: 1.159
- C2=C3: 1.324
- C3-C4: 1.490
- C4-F5: 1.395
- C3-C6: 1.474
- C6:C7: 1.399
- C7:C8: 1.387
- C8:C9: 1.392
- C9:C10: 1.389
- C10:C11: 1.391
- C11:C6: 1.397
- C4-H12: 1.088
- C4-H13: 1.089
- C7-H14: 1.083
- C8-H15: 1.081
- C9-H16: 1.080
- C10-H17: 1.081
- C11-H18: 1.081

angle: value (degrees)
- O1-C2-C3: 179.0
- C2-C3-C4: 116.9
- C2-C3-C6: 120.4
- C4-C3-C6: 122.7
- C3-C4-F5: 111.5
- C3-C6-C7: 121.4
- C3-C6-C11: 119.8
- C7-C6-C11: 118.8
- C6-C7-C8: 120.6
- C7-C8-C9: 120.3
- C8-C9-C10: 119.4
- C9-C10-C11: 120.5
- C10-C11-C6: 120.3